## Computed enthalpies of isomers of C11H12N6O6S (isolated molecules, 298.15 K, machine-learned potential, ±0.3 kcal/mol)

{"isomer": "NC(=O)[C@H](NS(=O)(=O)[C@@H]1OCCc2conc21)C(=O)n1cnnc1", "relative_enthalpy_kcal_per_mol": 0.3}
{"isomer": "NC(=O)[C@H](NS(=O)(=O)[C@H]1OCCc2conc21)C(=O)n1cnnc1", "relative_enthalpy_kcal_per_mol": 0.0}